**Heats of reaction, calculated (gas phase, 298.15 K, machine-learned potential, ±2 kJ/mol)**

| reaction | ΔH (kJ/mol) | ΔG (kJ/mol) | log10 K |
| --- | --- | --- | --- |
| CN(C)COB(O)O + ClCl → CN(CCl)COB(O)O + Cl | -135 | -134 | 23.4 |
| C=C(C(=O)O)C1CC1 + [H][H] → C=C(C(=O)O)C(C)C | -157 | -122 | 21.4 |
| NC1CCCC(C=O)O1 + [H][H] → NC1CCCC(CO)O1 | -86 | -47 | 8.2 |
| N#CCNC(=O)CS + O → NC(=O)CNC(=O)CS | -96 | -46 | 8.0 |
| C#CCSC[N+](=O)[O-] + OO → C#CCS(=O)C[N+](=O)[O-] + O | -198 | -192 | 33.6 |
| C=CCC1NC1CC#N + [H][H] → CCCC1NC1CC#N | -127 | -90 | 15.8 |
| CP(C)(=O)CC#N + C → C#N + CCP(C)(C)=O | 40 | 37 | -6.6 |
| CC(=O)C1COC(N)C1 + C → CC + NC1CC(C=O)CO1 | 42 | 39 | -6.8 |